Reaction thermochemistry (computed, isolated molecules, 298.15 K, machine-learned potential, ±3 kJ/mol)

| reaction | type | reaction enthalpy (kJ/mol) |
| --- | --- | --- |
| CC(=O)Nc1cc2ccc(C(F)(F)F)cc2o1 + ClCl (chlorine) = CC(=O)Nc1cc2c(Cl)cc(C(F)(F)F)cc2o1 + Cl (hydrogen chloride) | chlorination of the aromatic ring | -120 |
| CC(=O)Nc1cc2ccc(C(F)(F)F)cc2o1 + ClCl (chlorine) = O=C(CCl)Nc1cc2ccc(C(F)(F)F)cc2o1 + Cl (hydrogen chloride) | chlorination of a saturated carbon | -110 |
| NCCS(=O)(=O)NCc1ccccc1 + O[N+](=O)[O-] (nitric acid) = NCCS(=O)(=O)NCc1ccccc1[N+](=O)[O-] + O (water) | nitration of the aromatic ring with nitric acid | -113 |
| NCCS(=O)(=O)NCc1ccccc1 + O[N+](=O)[O-] (nitric acid) = NCCS(=O)(=O)NCc1ccc([N+](=O)[O-])cc1 + O (water) | nitration of the aromatic ring with nitric acid | -122 |
| COC(=O)c1cccnc1-c1ccccc1 + O[N+](=O)[O-] (nitric acid) = COC(=O)c1cc([N+](=O)[O-])cnc1-c1ccccc1 + O (water) | nitration of the aromatic ring with nitric acid | -115 |
| COC(=O)c1cccnc1-c1ccccc1 + O[N+](=O)[O-] (nitric acid) = COC(=O)c1c([N+](=O)[O-])ccnc1-c1ccccc1 + O (water) | nitration of the aromatic ring with nitric acid | -102 |
| CC1CC(C2CC2)C(=O)O1 + ClCl (chlorine) = CC1CC(C2(Cl)CC2)C(=O)O1 + Cl (hydrogen chloride) | chlorination of a saturated carbon | -126 |
| CC1CC(C2CC2)C(=O)O1 + [H][H] (hydrogen) = CC1CC(C(C)C)C(=O)O1 | opening of the three-membered ring with hydrogen | -160 |
| FC1CCC(Br)C1 + ClCl (chlorine) = FC1CCC(Br)C1Cl + Cl (hydrogen chloride) | chlorination of a saturated carbon | -112 |
| FC1CCC(Br)C1 + N (ammonia) = NC1CCC(F)C1 + Br (hydrogen bromide) | exchange of bromine for amino | 22 |
| C1=C(c2ccco2)CCC1 + Cl (hydrogen chloride) = ClC1CCCC1c1ccco1 | addition of hydrogen chloride to the C=C bond | -40 |
| C1=C(c2ccco2)CCC1 + ClCl (chlorine) = ClC1CCC=C1c1ccco1 + Cl (hydrogen chloride) | chlorination of a saturated carbon | -130 |